Reaction energies (calculated, gas phase, 298.15 K, ±0.6 kcal/mol):

reaction,reaction enthalpy (kcal/mol)
[N-]=[N+]=CCCc1ccccc1 + C -> CC=[N+]=[N-] + CCc1ccccc1,3.6
[N-]=[N+]=CCCc1ccccc1 + C -> C=[N+]=[N-] + CCCc1ccccc1,3.2
[N-]=[N+]=CCOC(F)(F)F + C -> CC=[N+]=[N-] + COC(F)(F)F,4.9
[N-]=[N+]=CCOC(F)(F)F + ClCl -> [N-]=[N+]=CC(Cl)OC(F)(F)F + Cl,-25.5
[N-]=[N+]=CC[N+](=O)[O-] + O -> O=[N+]([O-])CCO + N#N,-59.2
[N-]=[N+]=CC[N+](=O)[O-] + C -> C=[N+]=[N-] + CC[N+](=O)[O-],1.6
[N-]=[N+]=CCc1ccc(C(F)(F)F)cc1 + O[N+](=O)[O-] -> [N-]=[N+]=CCc1ccc(C(F)(F)F)cc1[N+](=O)[O-] + O,-26.7
[N-]=[N+]=CCc1ccc(C(F)(F)F)cc1 + C -> CC=[N+]=[N-] + Cc1ccc(C(F)(F)F)cc1,2.0
[N-]=[N+]=CCc1ccc(Cl)cc1 + ClCl -> [N-]=[N+]=CCc1ccc(Cl)c(Cl)c1 + Cl,-27.2
[N-]=[N+]=CCc1ccc(Cl)cc1 + ClCl -> [N-]=[N+]=CCc1ccc(Cl)cc1Cl + Cl,-29.4
[N-]=[N+]=CCc1cccs1 + O[N+](=O)[O-] -> [N-]=[N+]=CCc1ccc([N+](=O)[O-])s1 + O,-26.7
[N-]=[N+]=CCc1cccs1 + C -> CC=[N+]=[N-] + Cc1cccs1,2.2
C#CC(N)C[Si](C)(C)C + ClCl -> C#CC(N)(Cl)C[Si](C)(C)C + Cl,-32.3
C#CC(N)C[Si](C)(C)C + [H][H] -> C=CC(N)C[Si](C)(C)C,-41.2
C#CCC(N)C#N + C -> C#CC + CC(N)C#N,1.1
C#CCC(N)C#N + ClCl -> C#CCC(N)(Cl)C#N + Cl,-28.9